Relaxed molecules: calculated positions (Å); atoms in the order of the SMILES, hydrogens last

## FC/C=C/C=C\C=C/[C@H]1CO1

Bonds of each atom but hydrogen, with their lengths:
F1: C2 1.394
C2: F1 1.394, C3 1.487, H12 1.090, H13 1.089
C3: C2 1.487, C4 1.341, H14 1.084
C4: C3 1.341, C5 1.450, H15 1.083
C5: C4 1.450, C6 1.351, H16 1.083
C6: C5 1.351, C7 1.449, H17 1.082
C7: C6 1.449, C8 1.346, H18 1.082
C8: C7 1.346, C9 1.471, H19 1.082
C9: C8 1.471, C10 1.466, O11 1.439, H20 1.081
C10: C9 1.466, O11 1.423, H21 1.082, H22 1.084
O11: C9 1.439, C10 1.423

Double bonds: C3=C4, C5=C6, C7=C8

C3=C4 E: C2 and C5 on opposite sides
C5=C6 Z: C4 and C7 on the same side
C7=C8 Z: C6 and C9 on the same side

22
FC/C=C/C=C\C=C/[C@H]1CO1
F -1.540 5.084 0.959
C -1.040 4.407 -0.152
C -0.024 3.410 0.278
C -0.150 2.095 0.048
C 0.854 1.128 0.446
C 0.799 -0.208 0.254
C -0.277 -0.923 -0.403
C -0.343 -2.257 -0.571
C 0.653 -3.240 -0.117
C 0.236 -4.599 0.243
O 0.864 -4.349 -1.009
H -0.610 5.162 -0.810
H -1.878 3.925 -0.653
H 0.849 3.791 0.795
H -1.039 1.742 -0.459
H 1.725 1.532 0.947
H 1.634 -0.791 0.619
H -1.100 -0.339 -0.792
H -1.193 -2.682 -1.089
H 1.566 -2.869 0.328
H 0.827 -5.163 0.953
H -0.815 -4.856 0.184

## C/C(=C\N(C)C)C(F)(F)F

Bonds of each atom but hydrogen, with their lengths:
C1: C2 1.507, H11 1.084, H12 1.091, H13 1.089
C2: C1 1.507, C3 1.347, C7 1.491
C3: C2 1.347, N4 1.372, H14 1.080
N4: C3 1.372, C5 1.445, C6 1.449
C5: N4 1.445, H15 1.085, H16 1.088, H17 1.095
C6: N4 1.449, H18 1.095, H19 1.089, H20 1.087
C7: C2 1.491, F8 1.350, F9 1.338, F10 1.348
F8: C7 1.350
F9: C7 1.338
F10: C7 1.348

Double bond: C2=C3

C2=C3 E: C7 and N4 on opposite sides

20
C/C(=C\N(C)C)C(F)(F)F
C 1.192 -1.589 0.436
C 0.463 -0.854 -0.659
C -0.360 0.211 -0.595
N -0.859 0.912 0.474
C -0.443 0.654 1.834
C -1.246 2.286 0.223
C 0.671 -1.463 -2.004
F 0.295 -2.759 -2.020
F 0.006 -0.860 -2.996
F 1.971 -1.461 -2.362
H 1.511 -0.925 1.231
H 0.583 -2.383 0.870
H 2.088 -2.055 0.028
H -0.750 0.580 -1.532
H -0.458 -0.412 2.036
H -1.152 1.136 2.504
H 0.555 1.047 2.054
H -0.402 2.977 0.317
H -2.014 2.582 0.936
H -1.654 2.374 -0.781

## C=C[C@H](N/C=C/C)c1ccco1

Bonds of each atom but hydrogen, with their lengths:
C1: C2 1.330, H13 1.080, H14 1.082
C2: C1 1.330, C3 1.508, H15 1.083
C3: C2 1.508, N4 1.453, C8 1.496, H16 1.095
N4: C3 1.453, C5 1.396, H17 1.008
C5: N4 1.396, C6 1.338, H18 1.084
C6: C5 1.338, C7 1.496, H19 1.083
C7: C6 1.496, H20 1.092, H21 1.090, H22 1.091
C8: C3 1.496, C9 1.357, O12 1.361
C9: C8 1.357, C10 1.432, H23 1.077
C10: C9 1.432, C11 1.353, H24 1.075
C11: C10 1.353, O12 1.361, H25 1.074
O12: C8 1.361, C11 1.361

Double bonds: C1=C2, C5=C6
Aromatic bonds: C8:C9, C8:O12, C9:C10, C10:C11, C11:O12

C3 [C@H]: H16, N4, C8 anticlockwise seen from C2
C5=C6 E: N4 and C7 on opposite sides

25
C=C[C@H](N/C=C/C)c1ccco1
C -0.583 3.263 -0.676
C -0.572 2.519 0.426
C -0.427 1.018 0.464
N 0.635 0.691 1.400
C 0.843 -0.641 1.762
C 0.018 -1.676 1.568
C 0.308 -3.045 2.098
C -0.240 0.412 -0.891
C -1.065 -0.256 -1.736
C -0.293 -0.551 -2.906
C 0.939 -0.040 -2.677
O 0.991 0.555 -1.454
H -0.701 4.335 -0.618
H -0.482 2.823 -1.659
H -0.670 2.981 1.401
H -1.354 0.603 0.872
H 1.491 1.176 1.180
H 1.770 -0.791 2.304
H -0.900 -1.544 1.009
H -0.460 -3.375 2.800
H 1.265 -3.066 2.620
H 0.347 -3.782 1.294
H -2.094 -0.511 -1.545
H -0.611 -1.076 -3.789
H 1.849 -0.022 -3.247